# Effects of one substituent (calculated, gas phase)

## Length of the C-C bond

substituent: molecule | length of the C-C bond (Å)
bromo: N#Cc1cccc(CBr)c1 | 1.490
chloro: N#Cc1cccc(CCl)c1 | 1.494
trimethylsilyl: C[Si](C)(C)Cc1cccc(C#N)c1 | 1.498
acetoxy: CC(=O)OCc1cccc(C#N)c1 | 1.501
H: Cc1cccc(C#N)c1 | 1.502
benzyl: N#Cc1cccc(CCc2ccccc2)c1 | 1.502
2-oxopropyl: CC(=O)CCc1cccc(C#N)c1 | 1.506
amino: N#Cc1cccc(CN)c1 | 1.508

## Length of the C=O bond

substituent: molecule | length of the C=O bond (Å)
nitro: NCC(=O)OC[N+](=O)[O-] | 1.196
fluoro: NCC(=O)OCF | 1.198
acetyl: CC(=O)COC(=O)CN | 1.203
ethyl: CCCOC(=O)CN | 1.204
phenyl: NCC(=O)OCc1ccccc1 | 1.205
dimethylamino: CN(C)COC(=O)CN | 1.206
acetamido: CC(=O)NCOC(=O)CN | 1.208
hydroxy: NCC(=O)OCO | 1.209

## Length of the N:O bond

substituent: molecule | length of the N:O bond (Å)
carbamoyl: NCc1cc(C(N)=O)no1 | 1.383
acetamido: CC(=O)Nc1cc(CN)on1 | 1.393
fluoro: NCc1cc(F)no1 | 1.394
aminomethyl: NCc1cc(CN)on1 | 1.395
ethyl: CCc1cc(CN)on1 | 1.398
tert-butyl: CC(C)(C)c1cc(CN)on1 | 1.398
methylthio: CSc1cc(CN)on1 | 1.403
dimethylamino: CN(C)c1cc(CN)on1 | 1.405